# Conformers, computed (gas phase, atoms numbered as in the SMILES, hydrogens last, from a machine-learned potential, ±0.1 kcal/mol)

## NC[C@H](C=O)C[C@@H]1CO1

conformer	shape	relative energy (kcal/mol)
1	H10-N1-C2-C3 80°; N1-C2-C3-C4 66°; C2-C3-C4-O5 -142°; C2-C3-C6-C7 -55°; C3-C6-C7-C8 149°	0.00
2	H10-N1-C2-C3 -166°; N1-C2-C3-C4 -64°; C2-C3-C4-O5 -6°; C2-C3-C6-C7 -66°; C3-C6-C7-C8 152°	1.19
3	H10-N1-C2-C3 -58°; N1-C2-C3-C4 67°; C2-C3-C4-O5 -113°; C2-C3-C6-C7 -168°; C3-C6-C7-C8 139°	1.56
4	H10-N1-C2-C3 -72°; N1-C2-C3-C4 -63°; C2-C3-C4-O5 -121°; C2-C3-C6-C7 -167°; C3-C6-C7-C8 139°	1.77
5	H10-N1-C2-C3 176°; N1-C2-C3-C4 70°; C2-C3-C4-O5 -119°; C2-C3-C6-C7 -167°; C3-C6-C7-C8 139°	1.77

## [SiH3][C@H]1CC[C@@H](c2ccco2)C1

conformer	shape	relative energy (kcal/mol)
1	C4-C5-C6-C7 -122°	0.00
2	C4-C5-C6-C7 -122°	0.03
3	C4-C5-C6-C7 3°	0.15
4	C4-C5-C6-C7 -124°	0.15
5	C4-C5-C6-C7 116°	0.29